# Enthalpies of isomers (computed, gas phase, 298.15 K)

## C12H18N6O3S2 (±4 kJ/mol)

isomer,enthalpy above the lowest of these (kJ/mol)
N[C@H]1CC[C@](N)(S(=O)(=O)Nc2ccncn2)[C@@H]2NCS[C@]12C=O,0
O=C(O)[C@H](Sc1nncs1)[C@H]1CC[C@H]2NCNC[C@@]2(/C=N/O)N1,194
N[C@H](/N=N/[C@H]1CC[C@H]2CSC[C@@H]2C1)S(=O)(=O)c1ncc(O)nn1,224
CN(C)[C@]1(NS(=O)(=O)[C@@H]2CC[C@H]2C#Cc2nnno2)CNCS1,500

## C11H14O2 (±1 kJ/mol)

isomer,enthalpy above the lowest of these (kJ/mol)
COC/C=C/c1cccc(OC)c1,0
COC/C=C\c1cccc(OC)c1,6

## C17H30N4O (±1.3 kJ/mol)

isomer,enthalpy above the lowest of these (kJ/mol)
CC(C)/C(=C/C1CCC1)N1CNC[C@H](/C=N/O)[C@H]2CCN[C@H]21,0
CC(C)/C(=C/C1CCC1)N1CNC[C@H](/C=N\O)[C@@H]2CCN[C@H]21,0
CC(C)/C(=C/C1CCC1)N1CNC[C@H](/C=N\O)[C@@H]2CCN[C@@H]21,2
CC(C)/C(=C/C1CCC1)N1CNC[C@H](/C=N/O)[C@@H]2CCN[C@H]21,17

## C10H12O2 (±2 kJ/mol)

isomer,enthalpy above the lowest of these (kJ/mol)
C=C(C)C(=O)CCC(=O)C#CC,0
C=CCC(=O)CCC(=O)C#CC,16
C#CCC(=O)CCC(=O)CC=C,25
CC#CC(=O)CCC(=O)C1CC1,30

## C5H8O3S (±1.7 kJ/mol)

isomer,enthalpy above the lowest of these (kJ/mol)
O=C(O)CC/C(O)=C/S,0
C/C(=C\C(=O)O)[S@](C)=O,87
C[S@](=O)C/C(O)=C/C=O,128
C/C(C=O)=C\S(C)(=O)=O,141
C[S@](=O)/C=C(\O)CC=O,157
C[S@](=O)[C@H](O)/C=C/C=O,179

## C4H7BrN2O3 (±0.8 kJ/mol)

isomer,enthalpy above the lowest of these (kJ/mol)
O/N=C\[C@H]1O[C@H](Br)[C@H]1NO,0
O/N=C/[C@H]1O[C@@H](Br)[C@@H]1NO,0
O/N=C/[C@H]1O[C@H](Br)[C@@H]1NO,2
O/N=C/[C@H]1O[C@@H](Br)[C@H]1NO,3

## C7H10N2O3 (±2 kJ/mol)

isomer,enthalpy above the lowest of these (kJ/mol)
CC(=O)C[C@H]1C(=O)NC(=O)[C@@H]1N,0
CC(=O)OCN(C)C(=O)CC#N,80
C=C[C@H](N/C=C\C(N)=O)C(=O)O,93
C=CO[C@H](/C=C\C(N)=O)C(N)=O,136
CC(C)(C)c1nc([N+](=O)[O-])co1,389
CC(=O)N/C=C(/C1CC1)[N+](=O)[O-],419

## C3H6BFO2 (±0.7 kJ/mol)

isomer,enthalpy above the lowest of these (kJ/mol)
C/C(F)=C/B(O)O,0
C/C(F)=C\B(O)O,7